Electron affinities of radicals, computed (isolated molecules, 298.15 K, machine-learned potential, ±3 kJ/mol):

radical: anion, electron affinity (kJ/mol)
N#C[CH]C(=O)c1cccc(Cc2ccccc2)c1: N#C[CH-]C(=O)c1cccc(Cc2ccccc2)c1, 290.6
N#C[CH]C(=O)c1cccc(Cl)c1: N#C[CH-]C(=O)c1cccc(Cl)c1, 309.9